Calculated electron affinities of radicals (isolated molecules, 298.15 K, ±3 kJ/mol)

radical,anion,electron affinity (kJ/mol)
[CH2]C(=O)CC1NC(=O)C1c1ccc([N+](=O)[O-])cc1,[CH2-]C(=O)CC1NC(=O)C1c1ccc([N+](=O)[O-])cc1,266.5
CC(=O)[CH]C1NC(=O)C1c1ccc([N+](=O)[O-])cc1,CC(=O)[CH-]C1NC(=O)C1c1ccc([N+](=O)[O-])cc1,268.7
CC(=O)CC1NC(=O)[C]1c1ccc([N+](=O)[O-])cc1,CC(=O)CC1NC(=O)[C-]1c1ccc([N+](=O)[O-])cc1,275.3
CC(=O)CC1[N]C(=O)C1c1ccc([N+](=O)[O-])cc1,CC(=O)CC1[N-]C(=O)C1c1ccc([N+](=O)[O-])cc1,348.0